Distorted molecules: calculated positions (Å) and forces (kJ/mol/Å, ±0.9); atoms in the order of the SMILES, hydrogens last

## CSCSCc1ccncc1

Energy above the relaxed shape: 26.3 kJ/mol

atom x y z Fx Fy Fz
C1 2.943 0.763 -2.397 -1.0 2.1 -2.9
S2 1.345 -0.040 -2.207 0.2 -2.9 0.3
C3 0.490 1.230 -1.257 1.6 -11.9 5.0
S4 1.142 1.564 0.393 -9.2 69.9 -1.0
C5 0.823 0.012 1.206 238.9 -271.3 -271.9
C6 -0.558 -0.471 1.176 -106.3 36.0 49.8
C7 -1.025 -1.502 0.368 21.4 4.1 -2.2
C8 -2.375 -1.839 0.413 1.3 2.3 1.9
N9 -3.266 -1.229 1.194 -0.5 3.8 3.1
C10 -2.808 -0.237 1.967 -3.5 0.4 2.1
C11 -1.485 0.178 1.989 -35.4 -14.2 -1.9
H12 2.852 1.659 -3.007 0.1 -0.5 0.6
H13 3.599 0.054 -2.896 -0.3 -0.4 0.5
H14 3.354 1.014 -1.422 1.0 -0.6 1.6
H15 -0.548 0.909 -1.185 -0.9 1.2 -0.5
H16 0.523 2.181 -1.786 1.1 1.1 2.6
H17 1.276 0.044 2.163 12.0 29.8 102.9
H18 1.485 -0.794 0.618 -121.2 152.3 111.0
H19 -0.350 -2.034 -0.289 1.8 0.1 -0.5
H20 -2.756 -2.637 -0.210 1.3 -0.3 -0.1
H21 -3.541 0.249 2.597 -2.7 -0.3 0.7
H22 -1.181 0.998 2.625 0.3 -0.5 -1.1

Bond to hydrogen, length, relaxed length, force on H away from its neighbour:
C1–H12 1.088 1.088 -0.8
C1–H13 1.087 1.087 -0.1
C1–H14 1.087 1.087 1.7
C3–H15 1.089 1.089 0.5
C3–H16 1.089 1.089 -0.3
C5–H17 1.059 1.089 99.0
C5–H18 1.197 1.088 -224.0
C7–H19 1.082 1.082 1.4
C8–H20 1.082 1.082 -0.2
C10–H21 1.082 1.082 2.1
C11–H22 1.081 1.081 -0.9

## C#C/C=C/S[C@@H](C=C)[N+](=O)[O-]

Energy above the relaxed shape: 70.6 kJ/mol

atom x y z Fx Fy Fz
C1 -3.879 1.224 -1.994 -90.3 88.1 -130.9
C2 -3.241 0.601 -1.187 88.5 -62.5 52.0
C3 -2.414 -0.163 -0.309 191.3 -33.9 199.3
C4 -1.268 0.349 0.357 -240.4 -48.8 -225.3
S5 -0.505 -0.570 1.601 120.7 -2.5 -35.2
C6 1.305 -0.391 1.072 -111.8 103.4 276.6
C7 1.605 -0.629 -0.308 -64.2 104.7 -73.1
C8 2.392 -1.596 -0.678 228.5 -298.5 -37.7
N9 1.754 1.004 1.550 -18.4 138.6 -93.6
O10 2.414 1.169 2.545 43.4 -140.1 105.9
O11 1.431 1.963 0.870 -73.4 -4.0 -107.6
H12 -4.422 1.771 -2.774 52.9 -57.3 94.2
H13 -2.676 -1.242 -0.055 7.1 156.8 -42.4
H14 -0.836 1.313 0.064 -30.6 -24.8 36.3
H15 1.841 -0.966 1.796 24.9 -94.6 8.2
H16 1.163 0.028 -1.030 -17.4 28.4 -21.3
H17 2.839 -2.307 0.122 -67.6 122.7 -154.5
H18 2.664 -1.792 -1.759 -43.4 24.5 149.1

Bond to hydrogen, length, relaxed length, force on H away from its neighbour:
C1–H12 1.097 1.062 -121.8
C3–H13 1.139 1.083 -159.6
C4–H14 1.096 1.083 -43.6
C6–H15 1.069 1.085 68.9
C7–H16 1.072 1.081 38.9
C8–H17 1.160 1.082 -207.8
C8–H18 1.132 1.080 -157.1